## Reaction enthalpies from bond strengths (computed, isolated molecules, 298.15 K, bond dissociation enthalpies in kcal/mol, ±0.5 kcal/mol)

CCC1C2C=CC=CC21 + C (methane) → CC (ethane) + CC1C2C=CC=CC12; broken C-C in CCC1C2C=CC=CC21 86.1, C-H in C (methane) 104.7; formed C-C in CC (ethane) 90.0, C-H in CC1C2C=CC=CC12 97.8; ΔH 190.8 - 187.8 = 3.0 kcal/mol